Enthalpies of isomers of C8H15NO3S (computed, gas phase, 298.15 K, machine-learned potential, ±0.2 kcal/mol):

| isomer | ΔH relative to the lowest isomer listed (kcal/mol) |
| --- | --- |
| NS(=O)(=O)[C@@H]1CC[C@H]2OCC[C@H]2C1 | 2.0 |
| NS(=O)(=O)[C@@H]1CC[C@@H]2OCC[C@H]2C1 | 3.7 |
| NS(=O)(=O)[C@@H]1CC[C@@H]2OCC[C@@H]2C1 | 0.0 |
| NS(=O)(=O)[C@@H]1CC[C@H]2OCC[C@@H]2C1 | 2.0 |